Geometry of O=C(COC(F)(F)F)O/N=C\c1ccc(F)cc1, C10H7F4NO3 (computed, gas phase, Å, at the energy minimum):

Rotational constants (GHz): 1.505, 0.128, 0.122

25
O=C(COC(F)(F)F)O/N=C\c1ccc(F)cc1 C10H7F4NO3
H -0.353 1.432 -1.234
F -2.820 5.058 -0.364
C 1.870 -2.420 -0.028
O 1.811 -1.215 -2.114
F 3.142 -5.052 -1.875
C -2.242 3.915 0.021
C -0.469 0.318 1.357
N 0.289 -0.598 0.879
C 2.224 -4.414 -1.179
H 0.995 -2.944 0.350
H -1.896 1.972 2.734
H -1.432 3.548 -1.919
C -1.788 2.314 1.714
F 1.174 -4.171 -1.964
H 2.393 -1.996 0.824
C 1.459 -1.312 -0.982
H -0.715 0.110 2.393
O 0.630 -0.352 -0.469
C -1.043 1.546 0.808
C -0.916 2.000 -0.514
O 2.774 -3.295 -0.683
C -2.391 3.502 1.333
C -1.518 3.186 -0.906
F 1.789 -5.230 -0.208
H -2.965 4.099 2.026